Enthalpies of isomers (computed, isolated molecules, 298.15 K)

**C10H13ClNO3P (±0.7 kcal/mol)**

isomer: enthalpy above the lowest of these (kcal/mol)
CP(C)OC(=O)c1cc(Cl)c(CCO)cn1: 0.0
CP(C)CNc1c(C(=O)O)ccc(O)c1Cl: 1.1

**C3H9BO4Si (±0.4 kcal/mol)**

O=C(O)[C@@H](C[SiH3])B(O)O: 0.0
CC(=O)OC[SiH2]B(O)O: 19.0
OB(O)CO[SiH2][C@@H]1CO1: 25.4

**C9H10O3 (±0.2 kcal/mol)**

O=C[C@@H](Cc1ccco1)[C@@H]1CO1: 0.0
O=C[C@@H](Cc1ccco1)[C@H]1CO1: 0.8

**C17H33N5OS (±0.3 kcal/mol)**

C1CNS[C@@H]2C[C@@H](CN[C@]34CCCNCO[C@H]3NCNC4)C[C@@H]2C1: 0.0
C1CNS[C@@H]2C[C@@H](CN[C@@]34CCCNCO[C@@H]3NCNC4)C[C@H]2C1: 0.6
C1CNS[C@@H]2C[C@H](CN[C@@]34CCCNCO[C@@H]3NCNC4)C[C@@H]2C1: 1.8
C1CNS[C@@H]2C[C@@H](CN[C@@]34CCCNCO[C@@H]3NCNC4)C[C@@H]2C1: 6.0

**C11H12ClFO (±0.2 kcal/mol)**

Fc1ccc(CC[C@@H](Cl)[C@@H]2CO2)cc1: 0.0
Fc1ccc(CC[C@@H](Cl)[C@H]2CO2)cc1: 0.9

**C13H13BN2O4 (±0.3 kcal/mol)**

Cc1ccccc1/N=C(\B(O)OC(=O)O)n1cccc1: 0.0
Cc1ccccc1/N=C(/B(O)OC(=O)O)n1cccc1: 4.5